Enthalpies of isomers, computed (isolated molecules, 298.15 K)

C10H12O3 (±0.2 kcal/mol)

{"isomer": "COc1ccc([C@H]2O[C@@H]2CO)cc1", "enthalpy_above_the_lowest_of_these_kcal_per_mol": 0.0}
{"isomer": "COc1ccc([C@H]2O[C@H]2CO)cc1", "enthalpy_above_the_lowest_of_these_kcal_per_mol": 2.0}

C11H16N2OS (±0.2 kcal/mol)

{"isomer": "CS[C@H]1CO[C@H](N(C)C)c2cccnc21", "enthalpy_above_the_lowest_of_these_kcal_per_mol": 0.9}
{"isomer": "CS[C@H]1CO[C@@H](N(C)C)c2cccnc21", "enthalpy_above_the_lowest_of_these_kcal_per_mol": 0.0}

C10H15N3 (±0.2 kcal/mol)

{"isomer": "C(=C/C1CCCCC1)/c1nnc[nH]1", "enthalpy_above_the_lowest_of_these_kcal_per_mol": 0.8}
{"isomer": "C(=C\\C1CCCCC1)/c1nnc[nH]1", "enthalpy_above_the_lowest_of_these_kcal_per_mol": 0.0}

C8H8O3 (±0.5 kcal/mol)

{"isomer": "C/C(=C\\c1ccco1)C(=O)O", "enthalpy_above_the_lowest_of_these_kcal_per_mol": 0.0}
{"isomer": "C#C[C@H](O)/C=C/C(=O)[C@@H]1CO1", "enthalpy_above_the_lowest_of_these_kcal_per_mol": 84.9}